Geometry, computed (isolated molecules, Å, at the energy minimum)

20
C7H10O2S
O -3.7417 2.5089 -1.5257
H 2.3467 -1.6144 3.2720
C 0.4344 -0.8061 0.2807
C -2.7371 1.9274 -1.1729
S 0.5544 -0.6798 2.0637
H 0.1929 -1.7995 -0.0743
H 2.8498 -1.1072 1.6334
C -2.1936 0.7762 -1.9012
H -2.1940 2.2575 -0.2736
C 1.2788 0.0999 -0.5492
C -1.0836 0.1058 -1.5528
H -0.4326 1.2015 0.2466
O 0.8930 0.7365 2.3462
H 1.9271 0.7831 -0.0192
C 2.0817 -1.6094 2.2179
C -0.2014 0.3750 -0.4095
H 1.6400 -0.2781 -1.4941
H -0.7813 -0.7296 -2.1775
H -2.7543 0.4798 -2.7774
H 1.9208 -2.6277 1.8669

Structure: C[S@@](=O)[C@@H]1C[C@H]1/C=C\C=O

31
C12H15NO3
C -3.4976 0.9497 -0.5761
H -3.0604 -0.8017 0.5020
C 1.9415 -0.5762 -0.0207
C 1.9328 -2.6299 1.2657
N -0.4519 1.0629 -0.6386
C 2.1377 0.1372 1.1613
C 0.2713 0.3322 -1.6666
H 0.1858 0.8841 -2.6015
O -3.4740 2.0490 -0.0882
O 0.3981 3.0523 -1.3376
H -2.3985 -0.7897 -1.1176
C 2.2220 -0.5209 2.3844
H 2.2223 1.2158 1.1191
H -4.9884 1.3406 -1.6278
H -1.4591 1.0275 1.1622
H 2.2192 -0.4175 -2.1384
C 2.1151 -1.9063 2.4404
H 1.8628 -3.7081 1.2994
H 2.3741 0.0474 3.2915
C -1.2458 0.3463 0.3400
C -0.2980 2.4092 -0.5733
H 2.2197 1.1266 -1.2890
C 1.8462 -1.9672 0.0467
C -2.5554 -0.1724 -0.2344
H -0.2109 -0.6381 -1.7896
H -0.8757 2.8658 0.2407
H -0.6634 -0.4845 0.7391
H 1.7065 -2.5352 -0.8652
C 1.7534 0.1433 -1.3259
O -4.4127 0.5772 -1.4909
H 2.1832 -2.4193 3.3889

Structure: O=CN(CCC(=O)O)CCc1ccccc1

49
C16H29NO3
H -2.6756 -1.2541 -0.8489
O -0.9648 -1.4275 -2.3831
H -0.1504 -1.7742 -0.5370
H 1.2722 1.7358 0.0564
H 1.0466 1.2804 -4.4156
C 2.2224 0.7441 2.8469
C -1.0959 0.1811 1.9185
H 0.6533 2.0585 -2.2137
C 3.3049 0.8728 1.7921
C 0.1180 -1.8228 -3.2098
H -1.9386 -0.8394 5.8318
H -1.1394 1.5467 4.3352
H -0.1892 -2.7458 -3.7055
H -1.5957 1.1553 1.9109
C -1.6227 0.5706 4.4198
C -1.0044 -0.3100 3.3545
H 1.1870 -1.1870 -4.9200
H 0.8467 -0.5559 1.3820
C -0.6073 -0.9453 -1.0960
H -0.5911 0.2360 -5.8882
H -0.8060 1.1975 -2.6542
H 3.4185 1.9109 1.4832
C 0.3304 0.4101 1.4259
C 0.4254 -0.7617 -4.2579
C -1.9249 -0.5934 -0.4155
N -1.5371 0.0884 5.7801
H -1.2061 -1.3828 -5.5442
H 1.0015 -2.0490 -2.6038
H -0.5631 -0.0337 6.0269
C 1.0053 0.5116 -3.6405
H -2.2258 0.4282 -0.6610
C 0.2547 1.0640 -2.4276
H 2.1226 -0.2973 3.1700
H -0.4693 1.8033 0.0018
C -1.9058 -0.8198 1.0941
O 0.9560 1.2239 2.4203
H -2.9336 -0.8066 1.4645
H -1.6095 -0.0496 -4.4715
C 0.3772 1.1140 0.0714
H 4.2555 0.5244 2.1958
H -1.5151 -1.8199 1.2958
H 2.0399 0.3251 -3.3358
H 1.4114 -0.2400 -1.1964
H -2.6699 0.7331 4.1466
C 0.4129 0.2104 -1.1631
H 3.0771 0.2720 0.9114
C -0.8189 -0.4703 -5.0902
H 2.4759 1.3447 3.7191
O -0.4551 -1.3570 3.6245

Structure: CCO[C@@H]1C[C@@H]2CC[C@H](C)CO[C@@H]2CC[C@H]1C(=O)CN